## Computed binding of pairs of molecules (isolated molecules, best geometry found, against the relaxed molecules far apart, ±0.1 kcal/mol)

| pair | interaction energy (kcal/mol) | closest contact |
| --- | --- | --- |
| C=C(C)BC with Cc1ccccc1 | -5.2 | H···H 2.51 Å |
| P/C=C/S with CC(N)=O | -8.2 | H···O 2.16 Å |
| NCC1CCC1 with C=C | -2.4 | H···H 2.45 Å |
| CCCOC=O with c1ccccc1 | -4.3 | H···C 2.80 Å |
| O=C[C@@H]1N[C@@H]1Cl with ClC(Cl)Cl | -5.0 | O···H 2.20 Å |
| C[N+](C)(C)C with C#C | -4.8 | H···C 2.79 Å |